Calculated geometry (gas phase, Å, at the energy minimum)

28
C11H14N2O
H 1.1601 -1.2613 -1.1344
H 1.3607 3.1868 0.2498
N 0.3589 -4.5241 -1.0008
H -1.3483 1.5169 -3.1907
C 0.7841 -2.1722 -0.6919
H -0.2329 0.1389 -0.7419
O -1.3449 1.3763 -2.2433
C 0.0160 -3.4777 1.1373
C 0.2696 0.2300 1.2174
C 0.7451 -3.3311 -1.4575
H 0.4509 4.7126 1.9317
C -0.1667 3.9557 1.4711
H 0.3943 2.4990 -2.0499
C 0.3974 -2.2208 0.6524
H 1.0484 -3.2979 -2.4966
H -1.5133 2.0822 0.2738
H -1.1999 3.8938 1.7874
H -0.2929 -5.5442 0.6617
H 0.4764 -1.2877 2.6054
H 0.2957 0.9660 2.0111
H -0.2816 -3.5930 2.1708
C 0.0093 -4.5733 0.2898
C 0.3989 -1.0709 1.5491
C 0.3195 3.1283 0.5484
H -1.1194 3.3832 -1.7342
C -0.6106 2.4237 -1.6247
C -0.5007 2.0869 -0.1489
N 0.1256 0.7738 -0.0425

Structure: C=C[C@@H](CO)N/C=C\c1ccncc1